## Reaction enthalpies from bond strengths (computed, gas phase, 298.15 K, bond dissociation enthalpies in kJ/mol, ±2 kJ/mol)

O=C1CCC(Br)CC1c1ccccc1 + Cl -> O=C1CC(Cl)C(Br)CC1c1ccccc1 + [H][H]; broken C-H in O=C1CCC(Br)CC1c1ccccc1 411.3, Cl-H in Cl 431.1; formed C-Cl in O=C1CC(Cl)C(Br)CC1c1ccccc1 346.9, H-H in [H][H] 435.4; ΔH 842.4 - 782.3 = 60.1 kJ/mol

O=C1CCC(C(=O)O)CC1F + [H][H] -> O=CC1CCC(=O)C(F)C1 + O; broken C-O in O=C1CCC(C(=O)O)CC1F 458.8, H-H in [H][H] 435.4; formed C-H in O=CC1CCC(=O)C(F)C1 375.3, O-H in O 496.4; ΔH 894.2 - 871.7 = 22.5 kJ/mol